Computed bond dissociation enthalpies (isolated molecules, 298.15 K, machine-learned potential, ±0.02 eV)

**ethynylcyclopentane (C#CC1CCCC1)**

bond  radicals formed                      bond dissociation enthalpy (eV)
C-H   C#C[C]1CCCC1 + hydrogen atom ([H])   3.666
C-H   C#CC1C[CH]CC1 + hydrogen atom ([H])  4.172
C-H   C#CC1[CH]CCC1 + hydrogen atom ([H])  4.234
C-C   [C]#C + [CH]1CCCC1                   5.274
C-H   [C]#CC1CCCC1 + hydrogen atom ([H])   5.765

**C1CC2OCNC2N1**

bond  radicals formed                        bond dissociation enthalpy (eV)
C-H   [CH]1CC2OCNC2N1 + hydrogen atom ([H])  3.947
C-H   [CH]1NC2NCCC2O1 + hydrogen atom ([H])  4.033
N-H   C1CC2OC[N]C2N1 + hydrogen atom ([H])   4.123
C-H   C1CC2OCN[C]2N1 + hydrogen atom ([H])   4.162
N-H   C1CC2OCNC2[N]1 + hydrogen atom ([H])   4.179
C-H   C1C[C]2OCNC2N1 + hydrogen atom ([H])   4.243
C-H   [CH]1CNC2NCOC12 + hydrogen atom ([H])  4.305

**CP(C)c1ccncc1**

bond  radicals formed                          bond dissociation enthalpy (eV)
C-P   methyl radical ([CH3]) + C[P]c1ccncc1    3.059
C-P   C[P]C + [c]1ccncc1                       3.657
C-H   [CH2]P(C)c1ccncc1 + hydrogen atom ([H])  4.235
C-H   CP(C)c1c[c]ncc1 + hydrogen atom ([H])    4.627
C-H   CP(C)c1[c]cncc1 + hydrogen atom ([H])    4.852

**N#CC1CNCCO1**

bond  radicals formed                       bond dissociation enthalpy (eV)
C-H   N#C[C]1CNCCO1 + hydrogen atom ([H])   3.876
C-H   N#CC1[CH]NCCO1 + hydrogen atom ([H])  4.032
C-H   N#CC1CN[CH]CO1 + hydrogen atom ([H])  4.072
N-H   N#CC1C[N]CCO1 + hydrogen atom ([H])   4.194
C-H   N#CC1CNC[CH]O1 + hydrogen atom ([H])  4.243
C-C   [C]#N + [CH]1CNCCO1                   5.020

**C=CCC(O)(C#N)CC**

bond  radicals formed                              bond dissociation enthalpy (eV)
C-C   allyl radical ([CH2]C=C) + CC[C](O)C#N       2.818
C-C   C=CC[C](O)C#N + ethyl radical ([CH2]C)       3.465
C-O   C=CC[C](C#N)CC + hydroxyl radical ([OH])     3.784
C-H   C=C[CH]C(O)(C#N)CC + hydrogen atom ([H])     3.945
C-C   [CH2]C(O)(C#N)CC=C + methyl radical ([CH3])  4.019
C-H   C=CCC(O)(C#N)[CH]C + hydrogen atom ([H])     4.373
C-H   [CH2]CC(O)(C#N)CC=C + hydrogen atom ([H])    4.413
C-C   vinyl radical ([CH]=C) + [CH2]C(O)(C#N)CC    4.498
O-H   C=CCC([O])(C#N)CC + hydrogen atom ([H])      4.729
C-H   C=[C]CC(O)(C#N)CC + hydrogen atom ([H])      4.730
C-H   [CH]=CCC(O)(C#N)CC + hydrogen atom ([H])     4.849
C-C   C=CC[C](O)CC + [C]#N                         4.943

**CCN1CCC(C)CC1**

bond  radicals formed                            bond dissociation enthalpy (eV)
C-N   ethyl radical ([CH2]C) + CC1CC[N]CC1       3.484
C-C   methyl radical ([CH3]) + [CH2]N1CCC(C)CC1  3.522
C-C   CCN1CC[CH]CC1 + methyl radical ([CH3])     3.887
C-H   CCN1[CH]CC(C)CC1 + hydrogen atom ([H])     3.990
C-H   C[CH]N1CCC(C)CC1 + hydrogen atom ([H])     3.992
C-H   CCN1CC[C](C)CC1 + hydrogen atom ([H])      4.225
C-H   CCN1C[CH]C(C)CC1 + hydrogen atom ([H])     4.359
C-H   [CH2]CN1CCC(C)CC1 + hydrogen atom ([H])    4.378
C-H   [CH2]C1CCN(CC)CC1 + hydrogen atom ([H])    4.416